**Proton affinities, computed (gas phase, 298.15 K, ±0.02 eV)**

N#CC(N)Cc1ccc(C(F)(F)F)cc1

{"ion_formed": "N#CC([NH3+])Cc1ccc(C(F)(F)F)cc1", "atom": "N", "proton_affinity_ev": 8.791}
{"ion_formed": "[NH+]#CC(N)Cc1ccc(C(F)(F)F)cc1", "atom": "N", "proton_affinity_ev": 8.203}

CSCC(F)c1ccccc1

{"ion_formed": "C[SH+]CC(F)c1ccccc1", "atom": "S", "proton_affinity_ev": 8.822}

NCCC(O)c1cccs1

{"ion_formed": "[NH3+]CCC(O)c1cccs1", "atom": "N", "proton_affinity_ev": 9.908}

CNS(=O)(=O)c1cccc(Cc2ccccc2)c1

{"ion_formed": "CNS(=O)(=[OH+])c1cccc(Cc2ccccc2)c1", "atom": "O", "proton_affinity_ev": 8.722}

OCC1CN(F)CCO1

{"ion_formed": "OCC1C[NH+](F)CCO1", "atom": "N", "proton_affinity_ev": 9.064}
{"ion_formed": "OCC1CN(F)CC[OH+]1", "atom": "O", "proton_affinity_ev": 8.481}
{"ion_formed": "[OH2+]CC1CN(F)CCO1", "atom": "O", "proton_affinity_ev": 8.277}

CCc1oc(Cl)cc1C=O

{"ion_formed": "CCc1oc(Cl)cc1C=[OH+]", "atom": "O", "proton_affinity_ev": 8.849}

CC(=O)OCC=CC(=O)CN

{"ion_formed": "CC(=O)OCC=CC(=O)C[NH3+]", "atom": "N", "proton_affinity_ev": 9.878}
{"ion_formed": "CC(=O)OCC=CC(=[OH+])CN", "atom": "O", "proton_affinity_ev": 9.385}
{"ion_formed": "CC(=[OH+])OCC=CC(=O)CN", "atom": "O", "proton_affinity_ev": 9.237}

CN(Cc1ccccc1)C(=O)CN

{"ion_formed": "CN(Cc1ccccc1)C(=[OH+])CN", "atom": "O", "proton_affinity_ev": 9.941}
{"ion_formed": "CN(Cc1ccccc1)C(=O)C[NH3+]", "atom": "N", "proton_affinity_ev": 9.882}